Calculated conformers (gas phase, atoms numbered as in the SMILES, hydrogens last, ±0.4 kJ/mol)

**CC#C[C@H](Cl)COc1ccccc1**

conformer	shape	energy above the lowest (kJ/mol)
1	C3-C4-C6-O7 -172°; C4-C6-O7-C8 -178°; C6-O7-C8-C9 179°	0.0
2	C3-C4-C6-O7 -65°; C4-C6-O7-C8 179°; C6-O7-C8-C9 1°	0.1
3	C3-C4-C6-O7 -65°; C4-C6-O7-C8 175°; C6-O7-C8-C9 -176°	0.1
4	C3-C4-C6-O7 -173°; C4-C6-O7-C8 76°; C6-O7-C8-C9 -175°	2.2
5	C3-C4-C6-O7 58°; C4-C6-O7-C8 179°; C6-O7-C8-C9 -178°	5.2

**C[C@H](Cc1cccs1)C(=O)O**

conformer	shape	energy above the lowest (kJ/mol)
1	C1-C2-C3-C4 173°; C2-C3-C4-C5 91°; C1-C2-C9-O10 88°; C2-C9-O11-H21 177°	0.0
2	C1-C2-C3-C4 62°; C2-C3-C4-C5 -112°; C1-C2-C9-O10 105°; C2-C9-O11-H21 178°	1.4
3	C1-C2-C3-C4 61°; C2-C3-C4-C5 -112°; C1-C2-C9-O10 22°; C2-C9-O11-H21 -178°	2.0
4	C1-C2-C3-C4 169°; C2-C3-C4-C5 -98°; C1-C2-C9-O10 89°; C2-C9-O11-H21 177°	2.5
5	C1-C2-C3-C4 -63°; C2-C3-C4-C5 -80°; C1-C2-C9-O10 0°; C2-C9-O11-H21 178°	3.8

**C=CCC=C=Cc1ccc(OC)cc1**

conformer	shape	energy above the lowest (kJ/mol)
1	C1-C2-C3-C4 -10°; C2-C3-C4-C5 115°; C5-C6-C7-C8 -1°; C9-C10-O11-C12 -179°	0.0
2	C1-C2-C3-C4 117°; C2-C3-C4-C5 116°; C5-C6-C7-C8 -180°; C9-C10-O11-C12 -180°	0.2
3	C1-C2-C3-C4 119°; C2-C3-C4-C5 -116°; C5-C6-C7-C8 175°; C9-C10-O11-C12 0°	0.4
4	C1-C2-C3-C4 119°; C2-C3-C4-C5 -117°; C5-C6-C7-C8 176°; C9-C10-O11-C12 179°	1.0

**NCC/C=C\c1cccc(Cl)c1**

conformer	shape	energy above the lowest (kJ/mol)
1	H13-N1-C2-C3 -67°; N1-C2-C3-C4 63°; C2-C3-C4-C5 -114°; C4-C5-C6-C7 -141°	0.0
2	H13-N1-C2-C3 61°; N1-C2-C3-C4 64°; C2-C3-C4-C5 -122°; C4-C5-C6-C7 137°	4.4
3	H13-N1-C2-C3 59°; N1-C2-C3-C4 -178°; C2-C3-C4-C5 -108°; C4-C5-C6-C7 41°	6.2
4	H13-N1-C2-C3 180°; N1-C2-C3-C4 -179°; C2-C3-C4-C5 108°; C4-C5-C6-C7 -38°	6.3

**COc1c(N(N)C#N)nnc2ccccc12**

conformer	shape	energy above the lowest (kJ/mol)
1	C1-O2-C3-C4 -110°; C3-C4-N5-N6 -167°; C4-N5-N6-H20 -36°	0.0
2	C1-O2-C3-C4 -69°; C3-C4-N5-N6 169°; C4-N5-N6-H20 -75°	1.7
3	C1-O2-C3-C4 10°; C3-C4-N5-N6 -109°; C4-N5-N6-H20 -78°	8.3

**C=C/C=C\[C@H]1C[C@H]1P(C)C**

conformer	shape	energy above the lowest (kJ/mol)
1	C1-C2-C3-C4 180°; C3-C4-C5-C6 156°; C6-C7-P8-C9 157°	0.0
2	C1-C2-C3-C4 178°; C3-C4-C5-C6 72°; C6-C7-P8-C9 -93°	9.0
3	C1-C2-C3-C4 35°; C3-C4-C5-C6 168°; C6-C7-P8-C9 156°	9.9
4	C1-C2-C3-C4 -177°; C3-C4-C5-C6 -154°; C6-C7-P8-C9 9°	15.8